# Enthalpies of isomers, computed (gas phase, 298.15 K)

## C13H16OS (±1 kJ/mol)

isomer: enthalpy above the lowest of these (kJ/mol)
- COc1ccc(/C=C(/SC)C2CC2)cc1: 0.4
- COc1ccc(/C=C(\SC)C2CC2)cc1: 0.0

## C14H16ClNO2 (±1.2 kJ/mol)

- CC(C)(C)[C@H]1C(=O)NC(=O)[C@H]1c1ccc(Cl)cc1: 18.8
- CC(C)(C)[C@H]1C(=O)NC(=O)[C@@H]1c1ccc(Cl)cc1: 0.0

## C5H7NO (±0.7 kJ/mol)

- CC#CC/N=C\O: 4.4
- CC#CC/N=C/O: 0.0

## C13H21N3O (±1.1 kJ/mol)

- c1onnc1CNCCC[C@H]1CC[C@@H]2CC[C@H]12: 5.2
- c1onnc1CNCCC[C@H]1CC[C@H]2CC[C@@H]12: 0.0
- c1onnc1CNCCC[C@H]1CC[C@@H]2CC[C@@H]12: 87.5

## C3H10NO2PS (±1.5 kJ/mol)

- CP(C)CS(N)(=O)=O: 0.0
- CS(=O)(=O)[P@H]CCN: 61.2

## C5H4N2O2 (±1.7 kJ/mol)

- O=C(O)c1cccnn1: 0.0
- N#Cc1nc(CO)co1: 61.6
- COc1coc(C#N)n1: 94.8

## C9H10O (±0.8 kJ/mol)

- C#C/C=C(\C(C)=O)C1CC1: 5.2
- C#C/C=C(/C(C)=O)C1CC1: 0.0

## C10H12N2 (±0.9 kJ/mol)

- N/N=C\C=C\Cc1ccccc1: 6.2
- N/N=C/C=C\Cc1ccccc1: 6.2
- N/N=C/C=C/Cc1ccccc1: 0.0
- N/N=C\C=C/Cc1ccccc1: 13.3